Reaction thermochemistry (computed, isolated molecules, 298.15 K, ±2 kJ/mol)

| reaction | type | ΔH (kJ/mol) |
| --- | --- | --- |
| CC(O)CCS(C)(=O)=O + chlorine (ClCl) -> CC(O)CC(Cl)S(C)(=O)=O + hydrogen chloride (Cl) | chlorination of a saturated carbon | -107 |
| CC(O)CCS(C)(=O)=O -> C=CCCS(C)(=O)=O + water (O) | loss of water | 61 |
| CC(O)CCS(C)(=O)=O -> CC(=O)CCS(C)(=O)=O + hydrogen ([H][H]) | loss of hydrogen from the alcohol | 60 |
| CC(O)CCS(C)(=O)=O -> CC=CCS(C)(=O)=O + water (O) | loss of water | 47 |